## Bond strengths of COC1CCC(N(C)C)CC1, computed (isolated molecules, 298.15 K, machine-learned potential, ±2 kJ/mol)

| bond | radicals formed | bond dissociation enthalpy (kJ/mol) |
| --- | --- | --- |
| C-N | C[N]C1CCC(OC)CC1 + methyl radical ([CH3]) | 319 |
| C-N | COC1CC[CH]CC1 + C[N]C | 325 |
| C-O | methyl radical ([CH3]) + CN(C)C1CCC([O])CC1 | 348 |
| C-O | methoxy radical (C[O]) + CN(C)C1CC[CH]CC1 | 363 |
| C-H | [CH2]N(C)C1CCC(OC)CC1 + hydrogen atom ([H]) | 381 |
| C-H | COC1CC[C](N(C)C)CC1 + hydrogen atom ([H]) | 385 |
| C-H | CO[C]1CCC(N(C)C)CC1 + hydrogen atom ([H]) | 398 |
| C-H | [CH2]OC1CCC(N(C)C)CC1 + hydrogen atom ([H]) | 399 |
| C-H | COC1C[CH]C(N(C)C)CC1 + hydrogen atom ([H]) | 413 |
| C-H | COC1[CH]CC(N(C)C)CC1 + hydrogen atom ([H]) | 416 |